**Heats of reaction (calculated, gas phase, 298.15 K, ±0.6 kcal/mol)**

reaction	type	ΔH (kcal/mol)
CC(=O)n1cnnn1 + CF → O=C(CF)n1cnnn1 + C	reverse of the exchange of groups with methane	1.7
N#CC(O)(CO)C1CNCN1 → O=C(CO)C1CNCN1 + C#N	reverse of the addition of hydrogen cyanide to the carbonyl group	12.0
O=C(O)c1nnno1 + Cl → O=C(Cl)c1nnno1 + O	reverse of the hydrolysis of the acyl chloride	11.9
O=C(F)C1(Cl)CCCNC1 + Cl → O=C(F)C1CCCNC1 + ClCl	reverse of the chlorination of a saturated carbon	28.7